Distorted molecules: calculated positions (bohr) and forces (hartree/bohr, ±0.00018); atoms in the order of the SMILES, hydrogens last

**O=C1N[C@H](O)[C@H]1F**

Energy above the relaxed shape: 0.1716 hartree

Positions:
O1 -2.735 -3.204 -2.583
C2 -1.611 -2.018 -1.376
N3 -2.216 0.853 -0.095
C4 0.309 1.026 1.324
O5 1.535 3.022 1.323
C6 1.328 -1.308 -0.306
F7 2.325 -3.017 0.674
H8 -3.893 1.232 0.323
H9 0.339 0.460 3.247
H10 1.124 3.578 -0.837
H11 2.567 -0.593 -1.911

Forces:
O1 -0.1360 -0.1529 -0.1389
C2 0.1696 0.2432 0.1750
N3 0.0995 -0.0645 -0.0413
C4 -0.0924 -0.1580 -0.0142
O5 0.0414 0.1521 -0.1257
C6 -0.1181 0.1608 -0.1304
F7 0.1147 -0.1837 0.1202
H8 -0.0719 0.0273 0.0334
H9 -0.0144 -0.0176 0.0245
H10 0.0253 -0.0085 0.0902
H11 -0.0177 0.0018 0.0072

Bond to hydrogen, length, relaxed length, force on H away from its neighbour:
N3–H8 1.769 1.902 0.0819
C4–H9 2.005 2.055 0.0283
O5–H10 2.268 1.816 -0.0926
C6–H11 2.150 2.058 -0.0150

**CC(=O)[C@](N)(O)CBr**

Energy above the relaxed shape: 0.2087 hartree

Positions:
C1 1.391 2.448 2.426
C2 0.598 -0.586 2.081
O3 1.355 -2.052 3.367
C4 -0.772 -0.856 -0.355
N5 -2.917 -0.089 -0.393
O6 -1.008 -3.681 -0.935
C7 0.970 0.245 -2.869
Br8 4.358 -0.803 -2.863
H9 2.027 2.519 4.549
H10 -0.485 3.223 1.998
H11 2.648 3.133 1.172
H12 -3.945 -0.781 -2.288
H13 -4.270 -1.033 0.613
H14 -0.042 -4.329 1.083
H15 0.196 -0.902 -4.676
H16 0.680 2.038 -2.833

Forces:
C1 -0.0690 -0.0688 0.0833
C2 -0.0030 0.2177 -0.1168
O3 0.0551 -0.1590 0.1208
C4 0.2136 -0.1522 -0.0667
N5 -0.3016 0.0886 -0.0833
O6 0.0700 -0.0149 0.1065
C7 -0.0429 -0.1607 0.0016
Br8 0.0170 0.0021 0.0069
H9 -0.0137 0.0091 -0.0448
H10 0.0077 0.0149 0.0125
H11 0.0478 0.0149 -0.0410
H12 0.0444 0.0355 0.0550
H13 0.0178 0.0055 0.0190
H14 -0.0406 0.0132 -0.0912
H15 0.0066 0.0354 0.0470
H16 -0.0090 0.1185 -0.0089

Bond to hydrogen, length, relaxed length, force on H away from its neighbour:
C1–H9 2.217 2.050 -0.0465
C1–H10 2.074 2.055 -0.0040
C1–H11 1.903 2.061 0.0640
N5–H12 2.264 1.913 -0.0770
N5–H13 1.932 1.915 -0.0053
O6–H14 2.329 1.831 -0.0995
C7–H15 2.276 2.053 -0.0574
C7–H16 1.817 2.049 0.1182

**C[S@](=O)[C@@H](C=O)/C=C/C(N)=O**

Energy above the relaxed shape: 0.2006 hartree

Positions:
C1 -0.868 1.172 -4.188
S2 1.152 3.169 -2.655
O3 3.320 1.121 -2.664
C4 0.251 2.958 0.452
C5 -1.680 4.825 0.865
O6 -4.146 4.494 0.572
C7 -0.748 0.112 1.119
C8 0.989 -1.630 1.842
C9 0.332 -4.411 2.293
N10 2.036 -5.959 2.479
O11 -1.987 -4.733 2.515
H12 -3.095 2.644 -3.676
H13 -1.304 -0.545 -3.498
H14 -0.805 1.599 -6.277
H15 1.554 3.363 1.833
H16 -1.101 6.459 1.097
H17 -2.687 -0.283 1.435
H18 3.170 -1.190 2.025
H19 1.626 -7.581 2.583
H20 3.876 -5.584 1.817

Forces:
C1 -0.1067 0.1361 -0.0425
S2 0.0937 -0.0712 -0.0337
O3 -0.0044 0.0501 0.0001
C4 -0.0823 -0.0860 0.0340
C5 -0.1946 -0.1412 -0.0421
O6 0.1119 0.0108 0.0161
C7 0.0555 0.0234 0.0158
C8 0.0520 0.0038 -0.0073
C9 -0.1549 0.1602 -0.0083
N10 0.1843 0.0404 -0.0169
O11 0.0187 -0.0260 0.0012
H12 0.0518 -0.0449 -0.0161
H13 -0.0007 -0.0592 0.0224
H14 0.0071 -0.0149 0.0260
H15 0.0525 0.0091 0.0155
H16 0.0521 0.1674 0.0301
H17 -0.0168 -0.0002 -0.0110
H18 -0.0468 -0.0017 -0.0112
H19 -0.0370 -0.1537 0.0127
H20 -0.0352 -0.0022 0.0153

Bond to hydrogen, length, relaxed length, force on H away from its neighbour:
C1–H12 2.718 2.056 -0.0698
C1–H13 1.901 2.056 0.0618
C1–H14 2.133 2.054 -0.0282
C4–H15 1.941 2.062 0.0482
C5–H16 1.749 2.082 0.1776
C7–H17 2.004 2.046 0.0146
C8–H18 2.232 2.047 -0.0470
N10–H19 1.676 1.895 0.1586
N10–H20 1.991 1.894 -0.0380

**CC#CCC(=O)N=[N+]=[N-]**

Energy above the relaxed shape: 0.1871 hartree

Positions:
C1 -0.441 -5.827 -1.187
C2 0.282 -3.200 -0.333
C3 0.963 -1.474 0.269
C4 1.437 1.343 1.058
C5 -0.539 3.212 0.483
O6 -2.438 2.539 -0.368
N7 0.312 5.373 1.227
N8 -1.363 7.052 0.631
N9 -2.754 8.874 0.737
H10 1.021 -6.977 -2.820
H11 -2.105 -5.847 -2.270
H12 -0.160 -7.387 0.097
H13 1.845 1.102 2.933
H14 3.396 1.437 0.512

Forces:
C1 0.0733 -0.0161 -0.0446
C2 -0.1844 -0.5558 -0.1872
C3 0.1693 0.5633 0.1799
C4 0.0323 -0.1092 -0.0338
C5 0.0723 -0.1024 0.0061
O6 -0.0965 -0.0045 -0.0416
N7 -0.0077 0.1235 0.0020
N8 -0.0803 0.1314 0.0404
N9 0.0949 -0.1237 -0.0182
H10 -0.0296 0.0508 0.0383
H11 -0.0280 -0.0024 -0.0010
H12 -0.0166 0.0080 0.0188
H13 -0.0051 0.0070 0.0609
H14 0.0060 0.0303 -0.0200

Bond to hydrogen, length, relaxed length, force on H away from its neighbour:
C1–H10 2.475 2.057 -0.0664
C1–H11 1.985 2.055 0.0240
C1–H12 2.040 2.057 0.0034
C4–H13 1.934 2.063 0.0571
C4–H14 2.036 2.061 0.0125